# Geometry (computed, gas phase, Å, at the energy minimum)

## N[C@@H]1C[C@@H](/N=N/[C@@H]2CCOC2)C[C@@H]2COCN[C@H]21, C12H22N4O2

40
C12H22N4O2
H 5.18 1.27 3.59
H 1.08 -1.97 0.33
C 4.22 0.88 3.27
H 4.22 0.63 1.09
C -1.93 -0.36 -0.27
C 2.28 1.22 1.92
H -0.31 -1.04 -4.04
H -2.06 -1.40 -2.13
C -4.08 0.26 -1.95
H -1.29 -2.39 0.05
H 0.53 0.35 -4.02
N 1.83 -0.05 1.34
N -0.32 -0.09 -3.69
C -1.80 -0.38 -1.79
O 3.22 1.45 4.10
H -4.77 0.98 -2.38
C 1.99 1.21 3.43
H -1.66 0.64 0.07
C 0.45 -1.17 -0.06
H 1.29 1.98 3.73
C -3.39 -0.60 0.09
H 1.61 -0.84 -1.85
H -1.07 -1.35 1.45
H 0.37 -2.08 -1.99
O -4.24 0.33 -0.55
N 0.92 0.10 0.51
H -0.13 0.92 -1.89
H 4.22 -0.21 3.37
H 4.13 2.31 1.66
C -0.38 -0.09 -2.23
C -1.00 -1.39 0.36
H -3.67 -1.63 -0.19
N -2.72 0.60 -2.32
C 3.82 1.28 1.86
H -4.36 -0.75 -2.28
C 0.58 -1.09 -1.58
H 1.59 0.23 3.71
H 1.80 2.05 1.40
H -3.55 -0.49 1.16
H -2.62 0.67 -3.32

Rotational constants (GHz): 0.838, 0.187, 0.167

## N[C@@H]1C[C@@H](/N=N/[C@H]2CCOC2)C[C@H]2COCN[C@H]21, C12H22N4O2

40
C12H22N4O2
N -0.43 -0.50 1.03
H -0.17 -0.31 -3.10
H 0.94 -3.65 2.39
C 1.07 1.70 -1.53
H 1.06 1.78 -4.69
H 2.09 0.54 -0.00
H -1.05 2.63 0.04
C -1.20 1.55 -0.03
H -1.48 0.06 -1.50
C -0.53 -2.05 2.67
H -2.84 1.38 -2.92
H -2.75 2.65 -1.91
C -1.43 1.15 -1.48
O -0.48 -2.34 5.03
C 0.70 -2.87 3.10
C 0.30 -3.39 4.47
H -2.22 -2.55 3.92
H 1.06 2.66 -1.01
C -0.24 1.58 -2.35
H -0.46 2.56 -2.78
N -0.13 0.63 -3.46
H 3.20 1.63 -1.91
H -2.09 1.31 0.56
C 1.08 0.79 -4.21
H 1.15 0.02 -4.97
C 1.11 0.59 -0.49
N -2.72 1.63 -1.95
H -0.29 -4.30 4.39
H 1.55 -2.20 3.19
O 2.25 0.68 -3.42
H -1.63 -0.89 4.18
C 2.27 1.73 -2.47
H 0.42 1.38 1.41
N -0.10 -0.72 2.21
H 0.95 -0.38 -0.97
C -1.33 -1.91 3.98
H -1.11 -2.53 1.89
H 2.29 2.69 -3.00
C 0.02 0.82 0.56
H 1.14 -3.57 5.14

Rotational constants (GHz): 0.872, 0.176, 0.159